One bond to hydrogen stretched or pressed, calculated positions (Å) and forces (kcal/mol/Å, ±0.2). Atoms in the order of the SMILES, hydrogens last

molecule                   bond     relaxed length (Å)  length (Å)  force on H, away from its neighbour (kcal/mol/Å)  energy above the relaxed shape (kcal/mol)
O=C(Nc1ccc(F)cc1)Nc1cccs1  C10–H21  1.083               1.299       -95.4                                             12.7

**O=C(Nc1ccc(F)cc1)Nc1cccs1**

25
positions, forces
O -2.575 -0.564 -0.996 0.6 -0.1 0.4
C -1.647 -0.753 -0.235 -1.0 0.1 -0.8
N -0.428 -0.140 -0.299 -1.2 0.0 -0.5
C -0.015 0.846 -1.210 2.2 -3.8 6.1
C -0.793 1.282 -2.282 0.7 1.3 -0.7
C -0.300 2.264 -3.135 0.1 0.1 0.2
C 0.955 2.794 -2.913 -1.0 -0.1 -0.9
F 1.424 3.745 -3.742 0.1 -0.6 0.7
C 1.746 2.376 -1.860 3.6 -1.5 4.5
C 1.252 1.398 -1.008 48.3 -25.0 64.4
N -1.758 -1.680 0.797 0.5 -0.1 0.2
C -0.870 -1.794 1.875 -0.3 -0.2 -0.5
C 0.280 -2.533 1.925 -0.1 0.1 0.6
C 0.967 -2.388 3.161 0.2 -0.2 -0.6
C 0.322 -1.548 4.023 0.1 0.0 0.4
S -1.110 -0.907 3.343 0.2 0.2 0.1
H 0.240 -0.397 0.408 0.7 0.6 0.0
H -1.771 0.860 -2.440 0.4 -0.2 0.5
H -0.890 2.616 -3.968 0.0 0.1 -0.2
H 2.723 2.809 -1.712 -0.1 0.1 -0.2
H 1.978 0.996 -0.008 -53.7 29.2 -73.2
H -2.701 -2.012 0.905 -0.1 0.0 0.0
H 0.599 -3.160 1.107 0.0 0.0 -0.2
H 1.888 -2.896 3.403 -0.2 0.2 0.1
H 0.608 -1.283 5.027 0.0 -0.1 -0.2